Reaction energies, computed (gas phase, 298.15 K, ±4 kJ/mol):

reaction: ΔH (kJ/mol); ΔG (kJ/mol); log10 K
NC(Cc1ccccc1)C(=O)OCC1CC1 + ClCl → NC(C(=O)OCC1CC1)C(Cl)c1ccccc1 + Cl: -116; -111; 19.5